Conformers (computed, isolated molecules, atoms numbered as in the SMILES, hydrogens last, from a machine-learned potential, ±0.004 eV)

COc1cnc(NS(=O)(=O)[C@H]2NC[C@H]3CS[C@H]3S2)c2oncc12

conformer: shape | ΔE (eV)
- 1: C1-O2-C3-C4 -1°; N5-C6-N7-S8 62°; C6-N7-S8-O9 147°; N7-S8-C11-N12 61°; hydrogen bond N12-H···N5 2.29 Å | 0.000
- 2: C1-O2-C3-C4 1°; N5-C6-N7-S8 -125°; C6-N7-S8-O9 138°; N7-S8-C11-N12 -179° | 0.001
- 3: C1-O2-C3-C4 0°; N5-C6-N7-S8 127°; C6-N7-S8-O9 -8°; N7-S8-C11-N12 68°; S8 on C11 equatorial; C15 on C14 axial; S16 on C17 axial | 0.002
- 4: C1-O2-C3-C4 -1°; N5-C6-N7-S8 125°; C6-N7-S8-O9 -138°; N7-S8-C11-N12 61° | 0.018
- 5: C1-O2-C3-C4 1°; N5-C6-N7-S8 -132°; C6-N7-S8-O9 -4°; N7-S8-C11-N12 60°; S8 on C11 equatorial; C15 on C14 axial; S16 on C17 axial | 0.082

COc1cnc(NS(=O)(=O)[C@H]2NC[C@@H]3CS[C@@H]3S2)c2oncc12

- 1: C1-O2-C3-C4 1°; N5-C6-N7-S8 -47°; C6-N7-S8-O9 -169°; N7-S8-C11-N12 37°; S8 on C11 axial; C15 on C14 axial; S16 on C17 axial | 0.000
- 2: C1-O2-C3-C4 0°; N5-C6-N7-S8 124°; C6-N7-S8-O9 -142°; N7-S8-C11-N12 44°; S8 on C11 axial; C15 on C14 axial; S16 on C17 axial | 0.031
- 3: C1-O2-C3-C4 1°; N5-C6-N7-S8 -112°; C6-N7-S8-O9 170°; N7-S8-C11-N12 161°; S8 on C11 axial; C15 on C14 axial; S16 on C17 axial | 0.044
- 4: C1-O2-C3-C4 1°; N5-C6-N7-S8 -103°; C6-N7-S8-O9 -10°; N7-S8-C11-N12 63°; S8 on C11 axial; C15 on C14 axial; S16 on C17 axial | 0.094
- 5: C1-O2-C3-C4 1°; N5-C6-N7-S8 -33°; C6-N7-S8-O9 -36°; N7-S8-C11-N12 62° | 0.120